Calculated bond strengths (gas phase, 298.15 K, some bonds left out, ±2 kJ/mol):

CSC(C)(C)CC(N)=O:

bond: radicals formed, bond dissociation enthalpy (kJ/mol)
- N-H: CSC(C)(C)CC([NH])=O + [H], 458.0
- C-H: [CH2]C(C)(CC(N)=O)SC + [H], 422.2
- C-N: CSC(C)(C)C[C]=O + [NH2], 415.9
- C-H: CSC(C)(C)[CH]C(N)=O + [H], 395.6
- C-H: [CH2]SC(C)(C)CC(N)=O + [H], 391.6
- C-C: [CH2]C(C)(C)SC + N[C]=O, 362.0
- C-C: CS[C](C)CC(N)=O + [CH3], 340.7
- C-C: CS[C](C)C + [CH2]C(N)=O, 332.9
- C-S: [CH3] + CC(C)([S])CC(N)=O, 309.6
- C-S: C[S] + C[C](C)CC(N)=O, 297.2

CSCC#CCC=O:

- C-C: [CH2]SC + [C]#CCC=O, 488.0
- C-C: [C]#CCSC + [CH2]C=O, 487.2
- C-H: [CH2]SCC#CCC=O + [H], 395.8
- C-H: CSCC#CC[C]=O + [H], 374.2
- C-H: CS[CH]C#CCC=O + [H], 350.5
- C-H: CSCC#C[CH]C=O + [H], 342.9
- C-S: [CH3] + O=CCC#CC[S], 314.9
- C-C: [CH2]C#CCSC + [CH]=O, 295.8
- C-S: C[S] + [CH2]C#CCC=O, 255.5

NC1CCN(N)C(=O)C1:

- C-H: NC1[CH]CN(N)C(=O)C1 + [H], 422.8
- N-H: [NH]C1CCN(N)C(=O)C1 + [H], 422.7
- C-H: NC1[CH]C(=O)N(N)CC1 + [H], 400.5
- C-H: N[C]1CCN(N)C(=O)C1 + [H], 381.9
- C-N: [NH2] + NN1CC[CH]CC1=O, 362.5
- N-H: [NH]N1CCC(N)CC1=O + [H], 346.9
- N-N: NC1CC[N]C(=O)C1 + [NH2], 314.5

O=C(O)C1C2C(CF)C12:

- C-H: O=C(O)C1[C]2C(CF)C21 + [H], 482.3
- O-H: [O]C(=O)C1C2C(CF)C12 + [H], 462.0
- C-O: O=[C]C1C2C(CF)C12 + [OH], 459.7
- C-F: [CH2]C1C2C(C(=O)O)C12 + [F], 454.5
- C-H: O=C(O)C1C2[C](CF)C21 + [H], 417.8
- C-H: O=C(O)[C]1C2C(CF)C12 + [H], 410.6
- C-H: O=C(O)C1C2C([CH]F)C12 + [H], 408.0
- C-C: O=[C]O + FCC1C2[CH]C21, 395.1
- C-C: O=C(O)C1C2[CH]C21 + [CH2]F, 388.1

O=C(O)c1csc(F)n1:

- C-F: O=C(O)c1cs[c]n1 + [F], 516.9
- C-H: O=C(O)c1[c]sc(F)n1 + [H], 506.7
- O-H: [O]C(=O)c1csc(F)n1 + [H], 465.6
- C-O: O=[C]c1csc(F)n1 + [OH], 461.9
- C-C: O=[C]O + Fc1n[c]cs1, 449.9

c1cc2c(o1)CCO2:

- C-H: [c]1coc2c1OCC2 + [H], 503.7
- C-H: [c]1cc2c(o1)CCO2 + [H], 498.3
- C-H: [CH]1Cc2occc2O1 + [H], 395.9
- C-H: [CH]1COc2ccoc21 + [H], 336.7